## Tautomeric equilibria, computed (isolated molecules, 298.15 K, from a machine-learned potential, ±0.016 eV)

| tautomer A | tautomer B | ΔH (A to B) (eV) | ΔG (A to B) (eV) |
| --- | --- | --- | --- |
| CC(O)=CC=C1CC1 | CC(=O)C=CC1CC1 | -0.770 | -0.759 |
| CC(=O)CC=C1CC1 | CC(=O)C=CC1CC1 | -0.521 | -0.494 |
| C=C(O)C=CC1CC1 | CC(=O)C=CC1CC1 | -0.465 | -0.485 |
| C=C(O)CC=C1CC1 | CC(=O)C=CC1CC1 | -1.017 | -1.021 |
| CN(C)CC(O)=CC#N | CN(C)CC(=O)CC#N | -0.049 | -0.083 |
| CN(C)C=C(O)CC#N | CN(C)CC(=O)CC#N | -0.218 | -0.226 |
| N#CC1N=NCC1=S | N#Cc1[nH]ncc1S | -1.472 | -1.485 |
| N#CC1=NNCC1=S | N#Cc1[nH]ncc1S | -0.895 | -0.919 |
| N#CC1=C(S)CN=N1 | N#Cc1[nH]ncc1S | -0.947 | -0.967 |
| N#Cc1n[nH]cc1S | N#Cc1[nH]ncc1S | 0.038 | 0.043 |
| OC(=CBr)OCS | O=C(CBr)OCS | -1.058 | -1.058 |
| OC=CSC=C(O)O | O=CCSCC(=O)O | -1.212 | -1.195 |
| O=CCSC=C(O)O | O=CCSCC(=O)O | -0.725 | -0.758 |
| O=C(O)CSC=CO | O=CCSCC(=O)O | -0.191 | -0.197 |
| CP(C)N=C(N)O | CP(C)NC(N)=O | -0.571 | -0.583 |
| CP(C)NC(=N)O | CP(C)NC(N)=O | -0.664 | -0.667 |